**Tautomeric equilibria (calculated, gas phase, 298.15 K, machine-learned potential, ±0.018 eV)**

tautomer A	tautomer B	ΔH (A to B) (eV)	ΔG (A to B) (eV)	B at equilibrium (%)
C#CC1CC(=O)N(S)C1	C#CC1C=C(O)N(S)C1	0.980	1.002	<1
CC(=O)c1cc(C)on1	C=C(O)c1cc(C)on1	0.413	0.453	<1
O=C(COO)NCCO	OCCN=C(O)COO	0.633	0.646	<1